Conformers, computed (gas phase, atoms numbered as in the SMILES, hydrogens last, machine-learned potential, ±0.004 eV)

**C[S@@](=O)[C@@H]1N[C@H]1Cl**

conformer: shape | ΔE (eV)
- 1: C1-S2-C4-N5 -85°; hydrogen bond N5-H···O3 2.24 Å | 0.000
- 2: C1-S2-C4-N5 -57° | 0.129
- 3: C1-S2-C4-N5 159° | 0.190

**C[S@@](=O)[C@H]1N[C@@H]1OC(F)(F)F**

- 1: C1-S2-C4-N5 -142°; N5-C6-O7-C8 -153°; C6-O7-C8-F9 -57° | 0.000
- 2: C1-S2-C4-N5 -144°; N5-C6-O7-C8 95°; C6-O7-C8-F9 62° | 0.017
- 3: C1-S2-C4-N5 76°; N5-C6-O7-C8 -159°; C6-O7-C8-F9 -176° | 0.173

**C[S@@](=O)[C@@H]1N[C@H]1[N+](=O)[O-]**

- 1: C1-S2-C4-N5 -88°; N5-C6-N7-O8 -141°; hydrogen bond N5-H···O3 2.19 Å | 0.000
- 2: C1-S2-C4-N5 -60°; N5-C6-N7-O8 -161° | 0.062
- 3: C1-S2-C4-N5 157°; N5-C6-N7-O8 -164° | 0.129

**C[S@@](=O)[C@H]1N[C@@H]1[N+](=O)[O-]**

- 1: C1-S2-C4-N5 -142°; N5-C6-N7-O8 -35° | 0.000
- 2: C1-S2-C4-N5 77°; N5-C6-N7-O8 -20° | 0.054

**C[S@@](=O)[C@H]1N[C@H]1[N+](=O)[O-]**

- 1: C1-S2-C4-N5 76°; N5-C6-N7-O8 -171°; hydrogen bond N5-H···O9 2.19 Å | 0.000
- 2: C1-S2-C4-N5 -148°; N5-C6-N7-O8 157° | 0.016
- 3: C1-S2-C4-N5 26°; N5-C6-N7-O8 31° | 0.035
- 4: C1-S2-C4-N5 -154°; N5-C6-N7-O8 148° | 0.159

**C[S@@](=O)[C@@H]1N[C@@H]1[Si](C)(C)C**

- 1: C1-S2-C4-N5 -83°; N5-C6-Si7-C8 10°; hydrogen bond N5-H···O3 2.24 Å | 0.000
- 2: C1-S2-C4-N5 166°; N5-C6-Si7-C8 104° | 0.175